# Reaction enthalpies from bond strengths (calculated, isolated molecules, 298.15 K, bond dissociation enthalpies in kcal/mol, ±0.6 kcal/mol)

NC(=O)c1nncc2nn[nH]c12 + chlorine, ClCl → NC(=O)Cl + Clc1nncc2nn[nH]c12; broken C-C in NC(=O)c1nncc2nn[nH]c12 104.7, Cl-Cl in chlorine, ClCl 57.8; formed C-Cl in NC(=O)Cl 84.4, C-Cl in Clc1nncc2nn[nH]c12 92.0; ΔH 162.5 - 176.4 = -13.9 kcal/mol